# Acidities of OCC(CO)C(F)F, computed (gas phase, 298.15 K, machine-learned potential, ±0.02 eV)

ion formed: atom | deprotonation enthalpy (eV)
[O-]CC(CO)C(F)F: O | 15.187